**Computed acidities (isolated molecules, 298.15 K, machine-learned potential, ±0.02 eV)**

NCC(=O)CO

{"ion_formed": "N[CH-]C(=O)CO", "atom": "C", "deprotonation_enthalpy_ev": 15.454}
{"ion_formed": "NCC(=O)[CH-]O", "atom": "C", "deprotonation_enthalpy_ev": 15.507}
{"ion_formed": "NCC(=O)C[O-]", "atom": "O", "deprotonation_enthalpy_ev": 15.851}

FCNc1ccccc1

{"ion_formed": "FC[N-]c1ccccc1", "atom": "N", "deprotonation_enthalpy_ev": 15.507}

C=C(C)COOC(C)=O

{"ion_formed": "C=C(C)COOC([CH2-])=O", "atom": "C", "deprotonation_enthalpy_ev": 15.829}

C#CC(C)=NO

{"ion_formed": "C#CC(C)=N[O-]", "atom": "O", "deprotonation_enthalpy_ev": 15.311}
{"ion_formed": "[C-]#CC(C)=NO", "atom": "C", "deprotonation_enthalpy_ev": 15.958}

C#CC(C)=NC

{"ion_formed": "[C-]#CC(C)=NC", "atom": "C", "deprotonation_enthalpy_ev": 15.698}

N#CCc1ccccc1

{"ion_formed": "N#C[CH-]c1ccccc1", "atom": "C", "deprotonation_enthalpy_ev": 15.187}